## Computed vibrations (gas phase, harmonic)

### NC#C[C@@H](O)c1nnon1, C4H4N4O2

Frequencies (harmonic, cm-1): 43, 60, 109, 136, 164, 227, 290, 336, 382, 432, 448, 536, 601, 664, 690, 763, 783, 852, 944, 1044, 1049, 1081, 1204, 1258, 1269, 1319, 1346, 1426, 1466, 1600, 1649, 2332, 3100, 3563, 3660, 3820
Zero-point energy: 2.520 eV
Entropy at 298.15 K (vibrations below 60 cm^-1 counted as 60): 411.4 J/(mol K)
Rotational constants (GHz): 2.456, 0.789, 0.687

### NC#C[C@@H]1[C@@H]([N+](=O)[O-])CO[C@H]2OCCC[C@]21NO, C10H15N3O5

Frequencies (harmonic, cm-1): 38, 48, 49, 61, 92, 106, 119, 157, 176, 190, 217, 227, 268, 273, 299, 316, 338, 341, 375, 410, 422, 438, 482, 506, 524, 565, 614, 629, 663, 672, 719, 754, 804, 861, 867, 890, 912, 941, 968, 976, 989, 1022, 1050, 1066, 1072, 1114, 1121, 1134, 1150, 1178, 1209, 1212, 1223, 1241, 1258, 1272, 1277, 1289, 1307, 1335, 1346, 1360, 1368, 1382, 1392, 1395, 1400, 1411, 1414, 1438, 1483, 1499, 1510, 1517, 1526, 1609, 1651, 2332, 3024, 3044, 3062, 3063, 3068, 3070, 3093, 3104, 3117, 3131, 3158, 3459, 3551, 3643, 3835
Zero-point energy: 7.271 eV
Entropy at 298.15 K (vibrations below 60 cm^-1 counted as 60): 558.4 J/(mol K)
Rotational constants (GHz): 0.561, 0.361, 0.281

### NC#C[C@@H]1CCCc2c1ccc([C@@H](Br)C=O)c2N, C14H15BrN2O

Frequencies (harmonic, cm-1): 30, 41, 57, 67, 68, 110, 122, 134, 146, 191, 214, 255, 271, 281, 301, 314, 347, 358, 387, 391, 427, 438, 453, 496, 520, 538, 546, 590, 622, 675, 679, 716, 741, 772, 792, 818, 836, 874, 891, 928, 938, 969, 993, 1018, 1078, 1086, 1089, 1110, 1162, 1173, 1194, 1209, 1213, 1226, 1236, 1248, 1266, 1274, 1298, 1312, 1321, 1335, 1350, 1379, 1385, 1392, 1399, 1467, 1488, 1496, 1506, 1525, 1624, 1646, 1651, 1698, 1756, 2334, 2980, 2992, 2996, 3028, 3037, 3048, 3088, 3097, 3112, 3193, 3208, 3537, 3549, 3640, 3658
Zero-point energy: 7.219 eV
Entropy at 298.15 K (vibrations below 60 cm^-1 counted as 60): 573.3 J/(mol K)
Rotational constants (GHz): 0.507, 0.171, 0.141